Distorted molecules: calculated positions (bohr) and forces (hartree/bohr, ±0.00018); atoms in the order of the SMILES, hydrogens last

**O=C1C=C([SiH3])C(=O)O1**

Energy above the relaxed shape: 0.1334 hartree

atom  x (bohr)  y (bohr)  z (bohr)  Fx (hartree/bohr)  Fy (hartree/bohr)  Fz (hartree/bohr)
O1    0.290     -3.163    -5.533    0.0329             0.0359             0.0857
C2    0.666     -1.885    -3.466    -0.0909            -0.0639            -0.1396
C3    -1.121    -1.958    -1.349    0.0855             0.0336             0.0119
C4    0.051     -0.078    -0.043    -0.0565            0.0487             0.1196
Si5   -1.023    1.290     3.484     0.0387             -0.1623            -0.0116
C6    1.858     1.754     -1.320    -0.0789            -0.1302            -0.0151
O7    2.678     3.629     -0.557    0.0283             0.0349             -0.0137
O8    1.780     0.308     -3.694    0.0830             0.0697             -0.0218
H9    -2.368    -3.471    -0.948    -0.0092            -0.0043            0.0066
H10   1.298     0.963     5.289     -0.0233            0.0071             -0.0159
H11   -2.068    3.476     3.379     -0.0405            0.0948             -0.0036
H12   -3.204    -0.963    4.082     0.0310             0.0360             -0.0024

**C=C(CO/C=C/[N+](=O)[O-])[N+](=O)[O-]**

Energy above the relaxed shape: 0.3328 hartree

atom  x (bohr)  y (bohr)  z (bohr)  Fx (hartree/bohr)  Fy (hartree/bohr)  Fz (hartree/bohr)
C1    -0.493    2.289     4.847     0.1929             0.1825             -0.0517
C2    0.881     2.609     2.678     0.0171             -0.0812            -0.0154
C3    1.040     0.777     0.364     -0.7743            0.5450             0.2075
O4    -1.421    -0.981    0.820     0.0531             0.0038             -0.0094
C5    -1.792    -2.825    -1.041    0.0158             0.0957             0.0598
C6    -0.645    -2.592    -3.196    -0.0388            -0.0734            -0.0485
N7    -1.672    -4.657    -5.033    0.0119             0.0441             0.0823
O8    -0.357    -4.847    -6.876    -0.0178            -0.0276            -0.0269
O9    -3.514    -5.809    -4.102    0.0222             -0.0071            -0.0560
N10   3.068     4.278     2.363     -0.0079            0.0642             -0.0104
O11   3.414     5.990     3.903     0.0000             -0.0200            0.0071
O12   4.137     4.318     0.254     -0.0087            -0.0234            0.0237
H13   -1.828    1.235     5.114     -0.1440            -0.1201            0.0260
H14   0.099     3.933     6.101     -0.0173            -0.0290            -0.0036
H15   2.047     -0.012    -0.024    0.6648             -0.5071            -0.2296
H16   0.341     2.140     -1.516    0.0233             -0.0424            0.0523
H17   -3.427    -3.798    -0.587    -0.0199            -0.0258            0.0014
H18   0.948     -1.732    -3.904    0.0277             0.0218             -0.0086